## Calculated tautomers (gas phase, 298.15 K, ±2 kJ/mol)

tautomer A: tautomer B, ΔH (A to B) (kJ/mol), ΔG (A to B) (kJ/mol), B at equilibrium (%)
CSC1CC(=O)N(S(C)(=O)=O)C1: CSC1C=C(O)N(S(C)(=O)=O)C1, 74, 75, <1